Conformers of N[C@@H]1SC[C@@H](NC(=O)c2cc(NO)nnn2)[C@@H]2CCC[C@H]21 (computed, isolated molecules, atoms numbered as in the SMILES, hydrogens last, ±0.1 kcal/mol):

conformer: shape | relative energy (kcal/mol)
1: H22-N1-C2-S3 -59°; C4-C5-N6-C7 -77°; C5-N6-C7-O8 1°; N6-C7-C9-C10 179°; C10-C11-N12-O13 -168°; N1 on C2 equatorial; N6 on C5 equatorial; C18 on C17 equatorial; C20 on C21 equatorial; hydrogen bond O13-H···N14 1.94 Å | 0.00
2: H22-N1-C2-S3 -170°; C4-C5-N6-C7 -137°; C5-N6-C7-O8 2°; N6-C7-C9-C10 -179°; C10-C11-N12-O13 -28°; N1 on C2 equatorial; N6 on C5 equatorial; C18 on C17 equatorial; C20 on C21 equatorial | 1.11
3: H22-N1-C2-S3 62°; C4-C5-N6-C7 -78°; C5-N6-C7-O8 -2°; N6-C7-C9-C10 178°; C10-C11-N12-O13 28° | 2.03
4: H22-N1-C2-S3 63°; C4-C5-N6-C7 -126°; C5-N6-C7-O8 1°; N6-C7-C9-C10 -179°; C10-C11-N12-O13 -28° | 2.46
5: H22-N1-C2-S3 62°; C4-C5-N6-C7 -137°; C5-N6-C7-O8 2°; N6-C7-C9-C10 -179°; C10-C11-N12-O13 28° | 2.48